Computed reaction energies (gas phase, 298.15 K, ±0.7 kcal/mol)

reaction	type	reaction enthalpy (kcal/mol)	ΔG (kcal/mol)
C=CC(C#CC)OC=CC(=C)C + C -> C#CC(C=C)OC=CC(=C)C + CC	exchange of groups with methane	8.5	8.1
C=CC(C#CC)OC=CC(=C)C + [H][H] -> C=CC(C=CC)OC=CC(=C)C	hydrogenation of the C#C bond to C=C	-40.4	-30.4
C=CC(C#CC)OC=CC(N)=O + Cl -> CC#CC(OC=CC(N)=O)C(C)Cl	addition of hydrogen chloride to the C=C bond	-18.2	-7.2
C=CC(C#CC)OC=CC(N)=O + Br -> CC#CC(OC=CC(N)=O)C(C)Br	addition of hydrogen bromide to the C=C bond	-20.6	-9.4
C=CC(C#CC)OC=CCCO + O -> C=CC(C#CC)OC(O)CCCO	addition of water to the C=C bond	-13.9	-3.3
C=CC(C#CC)OC=CCCO + BrBr -> CC#CC(OC=CCCO)C(Br)CBr	addition of bromine to the C=C bond	-27.6	-15.7
C=CC(C#N)OC=COc1ccccc1 + C=CC=C -> C=CC(C#N)OC1CC=CCC1Oc1ccccc1	Diels-Alder reaction with 1,3-butadiene	-44.5	-29.4
C=CC(C#N)OC=COc1ccccc1 + O -> CC(O)C(C#N)OC=COc1ccccc1	addition of water to the C=C bond	-15.6	-4.0
C=CC(C)OC=CC#N + C=CC=C -> C=CC(C)OC1CC=CCC1C#N	Diels-Alder reaction with 1,3-butadiene	-36.5	-21.9
C=CC(C)OC=CC#N + BrBr -> CC(OC=CC#N)C(Br)CBr	addition of bromine to the C=C bond	-27.2	-15.4
C=CC(C=C)OC=CCc1ccccc1 + Br -> C=CC(C=C)OCC(Br)Cc1ccccc1	addition of hydrogen bromide to the C=C bond	-16.5	-5.2
C=CC(C=C)OC=CCc1ccccc1 + [H][H] -> C=CC(CC)OC=CCc1ccccc1	hydrogenation of the C=C bond	-32.0	-22.9
C=CC(C=O)OC=CP(C)C + C=CC=C -> C=CC(C=O)OC1CC=CCC1P(C)C	Diels-Alder reaction with 1,3-butadiene	-34.5	-19.0
C=CC(C=O)OC=CP(C)C + O -> C=CC(C=O)OCC(O)P(C)C	addition of water to the C=C bond	-3.4	8.1
C=CC(CC#N)OC=C[N+](=O)[O-] + ClCl -> C=CC(Cl)(CC#N)OC=C[N+](=O)[O-] + Cl	chlorination of a saturated carbon	-28.4	-27.4
C=CC(CC#N)OC=C[N+](=O)[O-] + C -> C=CC(C)OC=C[N+](=O)[O-] + CC#N	exchange of groups with methane	-0.7	-1.8